Bond strengths, calculated (isolated molecules, 298.15 K, some bonds left out, from a machine-learned potential, ±2 kJ/mol)

CP(C)C12CCCSC1CCCS2:

bond: radicals formed; bond dissociation enthalpy (kJ/mol)
C-P: C[P]C + C1CSC2CCCS[C]2C1; 246.7
C-P: [CH3] (methyl radical) + C[P]C12CCCSC1CCCS2; 286.3
C-H: CP(C)C12CCCS[C]1CCCS2 + [H] (hydrogen atom); 363.6
C-H: CP(C)C12CC[CH]SC1CCCS2 + [H] (hydrogen atom); 381.0
C-H: CP(C)C12CCCSC1CC[CH]S2 + [H] (hydrogen atom); 384.8
C-H: [CH2]P(C)C12CCCSC1CCCS2 + [H] (hydrogen atom); 401.1
C-H: CP(C)C12[CH]CCSC1CCCS2 + [H] (hydrogen atom); 401.2
C-H: CP(C)C12C[CH]CSC1CCCS2 + [H] (hydrogen atom); 403.2
C-H: CP(C)C12CCCSC1[CH]CCS2 + [H] (hydrogen atom); 403.6
C-H: CP(C)C12CCCSC1C[CH]CS2 + [H] (hydrogen atom); 404.9

O=CCC(CF)CCCl:

C-C: [CH2]C=O + FC[CH]CCCl; 346.6
C-C: [CH]=O (formyl radical) + [CH2]C(CF)CCCl; 352.1
C-Cl: [CH2]CC(CF)CC=O + [Cl] (chlorine atom); 353.8
C-C: O=CC[CH]CF + [CH2]CCl; 372.2
C-C: [CH2]C(CF)CC=O + [CH2]Cl; 372.8
C-H: O=[C]CC(CF)CCCl + [H] (hydrogen atom); 375.0
C-C: O=CC[CH]CCCl + [CH2]F; 381.7
C-H: O=C[CH]C(CF)CCCl + [H] (hydrogen atom); 384.8
C-H: O=CCC(CF)C[CH]Cl + [H] (hydrogen atom); 406.6
C-H: O=CC[C](CF)CCCl + [H] (hydrogen atom); 409.6
C-H: O=CCC([CH]CCl)CF + [H] (hydrogen atom); 413.2
C-H: O=CCC([CH]F)CCCl + [H] (hydrogen atom); 418.0
C-F: [CH2]C(CC=O)CCCl + [F] (fluorine atom); 478.8

CO[SiH2]P(C)C:

P-Si: CO[SiH2] + C[P]C; 297.0
C-P: CO[SiH2][P]C + [CH3] (methyl radical); 302.9
C-O: [CH3] (methyl radical) + CP(C)[SiH2][O]; 329.1
Si-H: CO[SiH]P(C)C + [H] (hydrogen atom); 376.8
C-H: [CH2]P(C)[SiH2]OC + [H] (hydrogen atom); 397.6
C-H: [CH2]O[SiH2]P(C)C + [H] (hydrogen atom); 404.7
O-Si: C[O] (methoxy radical) + CP(C)[SiH2]; 457.2

C=C(C)C1COC1=O:

C-H: C=C(C)[C]1COC1=O + [H] (hydrogen atom); 354.8
C-H: [CH2]C(=C)C1COC1=O + [H] (hydrogen atom); 373.6
C-C: C=[C]C + O=C1[CH]CO1; 411.9
C-C: C=[C]C1COC1=O + [CH3] (methyl radical); 417.8
C-H: C=C(C)C1[CH]OC1=O + [H] (hydrogen atom); 423.6
C-H: [CH]=C(C)C1COC1=O + [H] (hydrogen atom); 470.7

CSC1(C)CCCCO1:

C-S: C[S] + C[C]1CCCCO1; 278.8
C-S: [CH3] (methyl radical) + CC1([S])CCCCO1; 296.2
C-C: CS[C]1CCCCO1 + [CH3] (methyl radical); 339.1
C-H: CSC1(C)CCC[CH]O1 + [H] (hydrogen atom); 389.8
C-H: [CH2]SC1(C)CCCCO1 + [H] (hydrogen atom); 393.1
C-H: CSC1(C)C[CH]CCO1 + [H] (hydrogen atom); 399.1
C-H: CSC1(C)CC[CH]CO1 + [H] (hydrogen atom); 403.3
C-H: CSC1(C)[CH]CCCO1 + [H] (hydrogen atom); 406.7
C-H: [CH2]C1(SC)CCCCO1 + [H] (hydrogen atom); 409.5

CCC(=O)CCl:

C-Cl: [CH2]C(=O)CC + [Cl] (chlorine atom); 319.0
C-C: CC[C]=O + [CH2]Cl; 333.8
C-C: [CH2]C (ethyl radical) + O=[C]CCl; 351.7
C-C: [CH3] (methyl radical) + [CH2]C(=O)CCl; 351.7
C-H: CCC(=O)[CH]Cl + [H] (hydrogen atom); 374.3
C-H: C[CH]C(=O)CCl + [H] (hydrogen atom); 379.1
C-H: [CH2]CC(=O)CCl + [H] (hydrogen atom); 426.0

CC(=O)NCOC1CS1:

C-C: [CH3] (methyl radical) + O=[C]NCOC1CS1; 376.1
C-O: CC(=O)NC[O] + [CH]1CS1; 379.1
C-N: C[C]=O (acetyl radical) + [NH]COC1CS1; 404.3
C-H: CC(=O)N[CH]OC1CS1 + [H] (hydrogen atom); 407.3
C-N: CC([NH])=O + [CH2]OC1CS1; 408.8
C-H: CC(=O)NCOC1[CH]S1 + [H] (hydrogen atom); 411.8
C-H: [CH2]C(=O)NCOC1CS1 + [H] (hydrogen atom); 412.4
C-H: CC(=O)NCO[C]1CS1 + [H] (hydrogen atom); 420.1
N-H: CC(=O)[N]COC1CS1 + [H] (hydrogen atom); 457.5

CC(CCBr)C(C)(C)C:

C-Br: [CH2]CC(C)C(C)(C)C + [Br] (bromine atom); 297.1
C-C: C[CH]CCBr + C[C](C)C (tert-butyl radical); 343.7
C-C: C[CH]C(C)(C)C + [CH2]CBr; 350.5
C-C: C[C](C)C(C)CCBr + [CH3] (methyl radical); 352.8
C-C: [CH3] (methyl radical) + CC(C)(C)[CH]CCBr; 361.4
C-C: [CH2]C(C)C(C)(C)C + [CH2]Br; 371.2
C-H: CC([CH]CBr)C(C)(C)C + [H] (hydrogen atom); 394.4
C-H: C[C](CCBr)C(C)(C)C + [H] (hydrogen atom); 402.7
C-H: CC(C[CH]Br)C(C)(C)C + [H] (hydrogen atom); 410.3
C-H: [CH2]C(CCBr)C(C)(C)C + [H] (hydrogen atom); 418.6
C-H: [CH2]C(C)(C)C(C)CCBr + [H] (hydrogen atom); 423.5